**Electron affinities of radicals (computed, gas phase, 298.15 K, from a machine-learned potential, ±0.02 eV)**

radical: anion | electron affinity (eV)
C[N]c1conn1: C[N-]c1conn1 | 1.766
[O]C(=O)C1=CCC1: O=C([O-])C1=CCC1 | 3.475
COC(=O)[CH]NS(=O)(=O)CC1CC1: COC(=O)[CH-]NS(=O)(=O)CC1CC1 | 2.126
COC(=O)C[N]S(=O)(=O)CC1CC1: COC(=O)C[N-]S(=O)(=O)CC1CC1 | 3.243
COC(=O)CNS(=O)(=O)[CH]C1CC1: COC(=O)CNS(=O)(=O)[CH-]C1CC1 | 2.100
CN(C)c1cnc(C#C[N]NCCOCN)o1: CN(C)c1cnc(C#C[N-]NCCOCN)o1 | 1.796
CN(C)c1cnc(C#CN[N]CCOCN)o1: CN(C)c1cnc(C#CN[N-]CCOCN)o1 | 1.338
COC(C=O)OC1=NN=N[N]1: COC(C=O)Oc1nnn[n-]1 | 4.028